**Conformers (computed, gas phase, atoms numbered as in the SMILES, hydrogens last, machine-learned potential, ±0.1 kcal/mol)**

C=Cc1cc(O[C@@H](C)[N+](=O)[O-])c(C=O)nn1:

conformer: shape | ΔE (kcal/mol)
1: C1-C2-C3-C4 -3°; C4-C5-O6-C7 112°; C5-O6-C7-C8 161°; O6-C7-N9-O10 169°; C5-C12-C13-O14 8° | 0.00
2: C1-C2-C3-C4 -180°; C4-C5-O6-C7 114°; C5-O6-C7-C8 161°; O6-C7-N9-O10 170°; C5-C12-C13-O14 6° | 0.03

C=Cc1cc(OC)c(F)c(Oc2ccc3ncnnc3c2)c1:

1: C1-C2-C3-C4 -6°; C4-C5-O6-C7 0°; C8-C10-O11-C12 74°; C10-O11-C12-C13 -172° | 0.00
2: C1-C2-C3-C4 5°; C4-C5-O6-C7 2°; C8-C10-O11-C12 75°; C10-O11-C12-C13 -172° | 0.00
3: C1-C2-C3-C4 180°; C4-C5-O6-C7 -1°; C8-C10-O11-C12 76°; C10-O11-C12-C13 -173° | 0.13
4: C1-C2-C3-C4 4°; C4-C5-O6-C7 -2°; C8-C10-O11-C12 61°; C10-O11-C12-C13 24° | 1.33
5: C1-C2-C3-C4 -180°; C4-C5-O6-C7 -143°; C8-C10-O11-C12 -74°; C10-O11-C12-C13 172° | 1.65

C=Cc1cc(OC)cc(CO)c1Br:

1: C1-C2-C3-C4 -31°; C4-C5-O6-C7 179°; C8-C9-C10-O11 104°; C9-C10-O11-H24 68° | 0.00
2: C1-C2-C3-C4 -31°; C4-C5-O6-C7 -179°; C8-C9-C10-O11 -1°; C9-C10-O11-H24 178° | 0.13
3: C1-C2-C3-C4 -28°; C4-C5-O6-C7 1°; C8-C9-C10-O11 -6°; C9-C10-O11-H24 -71° | 0.31
4: C1-C2-C3-C4 -29°; C4-C5-O6-C7 -178°; C8-C9-C10-O11 7°; C9-C10-O11-H24 75° | 0.33
5: C1-C2-C3-C4 30°; C4-C5-O6-C7 0°; C8-C9-C10-O11 1°; C9-C10-O11-H24 -179° | 0.41